Reaction enthalpies from bond strengths (calculated, isolated molecules, 298.15 K, bond dissociation enthalpies in kcal/mol, from a machine-learned potential, ±0.6 kcal/mol)

CS(=O)(=O)COc1cccc(C(=O)O)c1 + hydrogen ([H][H]) → benzoic acid (O=C(O)c1ccccc1) + CS(=O)(=O)CO; broken C-O in CS(=O)(=O)COc1cccc(C(=O)O)c1 102.1, H-H in hydrogen ([H][H]) 104.1; formed C-H in benzoic acid (O=C(O)c1ccccc1) 113.0, O-H in CS(=O)(=O)CO 109.6; ΔH 206.2 - 222.6 = -16.4 kcal/mol